Calculated electron affinities of radicals (gas phase, 298.15 K, ±0.5 kcal/mol):

| radical | anion | electron affinity (kcal/mol) |
| --- | --- | --- |
| CC(=O)OC1CCC[C](C(N)=O)O1 | CC(=O)OC1CCC[C-](C(N)=O)O1 | 32.2 |
| CCC[C](Br)C(=O)NCC | CCC[C-](Br)C(=O)NCC | 39.7 |
| CNC(=O)[C](N)C(C)=O | CNC(=O)[C-](N)C(C)=O | 47.1 |
| O=C(O)[CH]Cc1ccncc1 | O=C(O)[CH-]Cc1ccncc1 | 49.0 |
| [O]c1ccc(CCO)s1 | [O-]c1ccc(CCO)s1 | 50.9 |
| [CH2]C(=O)c1ccc(OC(C)=O)s1 | [CH2-]C(=O)c1ccc(OC(C)=O)s1 | 52.9 |
| [O]CCc1ccc(O)s1 | [O-]CCc1ccc(O)s1 | 54.8 |
| [CH2]C(=O)C(N)C(=O)NC | [CH2-]C(=O)C(N)C(=O)NC | 55.0 |
| [CH2]C(=O)OC1CCCC(C(N)=O)O1 | [CH2-]C(=O)OC1CCCC(C(N)=O)O1 | 55.1 |
| [CH2]C(=O)Oc1ccc(C(C)=O)s1 | [CH2-]C(=O)Oc1ccc(C(C)=O)s1 | 60.8 |
| CC(=O)OC1CCCC(C([NH])=O)O1 | CC(=O)OC1CCCC(C([NH-])=O)O1 | 66.8 |
| CCCC(Br)C(=O)[N]CC | CCCC(Br)C(=O)[N-]CC | 68.2 |
| C[N]C(=O)C(N)C(C)=O | C[N-]C(=O)C(N)C(C)=O | 73.3 |
| [O]C(=O)CCc1ccncc1 | O=C([O-])CCc1ccncc1 | 85.7 |